# Conformers of CC(=O)NC/C=C/C(=O)CC(=O)O, calculated (gas phase, atoms numbered as in the SMILES, hydrogens last, ±0.004 eV)

{"conformer": "1", "shape": "C1-C2-N4-C5 -179°; C2-N4-C5-C6 87°; N4-C5-C6-C7 -2°; C6-C7-C8-O9 180°; C7-C8-C10-C11 -174°; hydrogen bond O13-H···O9 1.71 Å", "energy_above_the_lowest_ev": 0.000}
{"conformer": "2", "shape": "C1-C2-N4-C5 -172°; C2-N4-C5-C6 76°; N4-C5-C6-C7 118°; C6-C7-C8-O9 -180°; C7-C8-C10-C11 74°", "energy_above_the_lowest_ev": 0.021}
{"conformer": "3", "shape": "C1-C2-N4-C5 177°; C2-N4-C5-C6 -79°; N4-C5-C6-C7 104°; C6-C7-C8-O9 -2°; C7-C8-C10-C11 176°; hydrogen bond O13-H···O9 1.71 Å", "energy_above_the_lowest_ev": 0.022}
{"conformer": "4", "shape": "C1-C2-N4-C5 177°; C2-N4-C5-C6 -76°; N4-C5-C6-C7 -122°; C6-C7-C8-O9 -175°; C7-C8-C10-C11 72°", "energy_above_the_lowest_ev": 0.047}
{"conformer": "5", "shape": "C1-C2-N4-C5 176°; C2-N4-C5-C6 -109°; N4-C5-C6-C7 -121°; C6-C7-C8-O9 -2°; C7-C8-C10-C11 64°", "energy_above_the_lowest_ev": 0.060}